Electron affinities of radicals, calculated (isolated molecules, 298.15 K, ±0.4 kcal/mol)

radical: anion; electron affinity (kcal/mol)
[O-][N+]#C[S]: [O-][N+]#C[S-]; 70.9